Conformers, computed (isolated molecules, atoms numbered as in the SMILES, hydrogens last, from a machine-learned potential, ±0.4 kJ/mol)

CN[C@@H](N)[C@H]1CC[C@@](C(C)=O)(C(=O)N[C@@H]2CN2)N1:

conformer: shape, ΔE (kJ/mol)
1: C1-N2-C3-N4 61°; N2-C3-N4-H24 53°; N2-C3-C5-C6 54°; C7-C8-C9-C10 60°; C7-C8-C12-O13 -55°; hydrogen bond N14-H···N18 2.06 Å; hydrogen bond N18-H···O11 2.13 Å, 0.00
2: C1-N2-C3-N4 71°; N2-C3-N4-H24 43°; N2-C3-C5-C6 61°; C7-C8-C9-C10 166°; C7-C8-C12-O13 -77°, 8.44
3: C1-N2-C3-N4 -73°; N2-C3-N4-H24 -170°; N2-C3-C5-C6 167°; C7-C8-C9-C10 64°; C7-C8-C12-O13 -50°; hydrogen bond N14-H···N18 2.03 Å; hydrogen bond N18-H···O11 2.08 Å, 10.96
4: C1-N2-C3-N4 66°; N2-C3-N4-H24 85°; N2-C3-C5-C6 -56°; C7-C8-C9-C10 60°; C7-C8-C12-O13 -110°; hydrogen bond N14-H···N2 2.00 Å; hydrogen bond N18-H···O11 2.09 Å, 15.92
5: C1-N2-C3-N4 62°; N2-C3-N4-H24 -63°; N2-C3-C5-C6 -71°; C7-C8-C9-C10 -101°; C7-C8-C12-O13 101°; hydrogen bond N14-H···O11 1.90 Å; hydrogen bond N18-H···N2 2.25 Å; hydrogen bond N18-H···O13 2.08 Å, 17.13

CN[C@@H](N)OCc1ncn[nH]1:

1: C1-N2-C3-N4 163°; N2-C3-N4-H17 179°; N2-C3-O5-C6 -75°; C3-O5-C6-C7 93°; O5-C6-C7-N8 125°; hydrogen bond N11-H···N2 2.06 Å, 0.00
2: C1-N2-C3-N4 -53°; N2-C3-N4-H17 69°; N2-C3-O5-C6 79°; C3-O5-C6-C7 -96°; O5-C6-C7-N8 -127°; hydrogen bond N11-H···N2 2.05 Å, 0.46
3: C1-N2-C3-N4 167°; N2-C3-N4-H17 -179°; N2-C3-O5-C6 -60°; C3-O5-C6-C7 -93°; O5-C6-C7-N8 108°, 2.38
4: C1-N2-C3-N4 141°; N2-C3-N4-H17 66°; N2-C3-O5-C6 72°; C3-O5-C6-C7 -99°; O5-C6-C7-N8 -156°; hydrogen bond N11-H···N2 2.15 Å, 4.63
5: C1-N2-C3-N4 175°; N2-C3-N4-H17 22°; N2-C3-O5-C6 -62°; C3-O5-C6-C7 -105°; O5-C6-C7-N8 -139°; hydrogen bond N11-H···N4 2.17 Å, 5.33

CNC(NC)(c1cnc(O)c(/C=N/O)c1Br)C(C)(C)C:

1: C1-N2-C3-N4 -62°; N2-C3-N4-C5 77°; N2-C3-C6-C7 -155°; N8-C9-O10-H30 -179°; C9-C11-C12-N13 -1°; hydrogen bond O10-H···N13 1.73 Å, 0.00
2: C1-N2-C3-N4 -51°; N2-C3-N4-C5 -49°; N2-C3-C6-C7 149°; N8-C9-O10-H30 -180°; C9-C11-C12-N13 0°; hydrogen bond O10-H···N13 1.73 Å, 2.30
3: C1-N2-C3-N4 62°; N2-C3-N4-C5 -60°; N2-C3-C6-C7 154°; N8-C9-O10-H30 180°; C9-C11-C12-N13 0°; hydrogen bond O10-H···N13 1.73 Å, 6.16
4: C1-N2-C3-N4 -66°; N2-C3-N4-C5 67°; N2-C3-C6-C7 27°; N8-C9-O10-H30 0°; C9-C11-C12-N13 125°, 18.38
5: C1-N2-C3-N4 -51°; N2-C3-N4-C5 -48°; N2-C3-C6-C7 149°; N8-C9-O10-H30 1°; C9-C11-C12-N13 -58°, 19.17

CNC(NC)(c1cnc(O)c(/C=N\O)c1Br)C(C)(C)C:

1: C1-N2-C3-N4 48°; N2-C3-N4-C5 58°; N2-C3-C6-C7 33°; N8-C9-O10-H30 0°; C9-C11-C12-N13 -108°, 0.00
2: C1-N2-C3-N4 -48°; N2-C3-N4-C5 -59°; N2-C3-C6-C7 -32°; N8-C9-O10-H30 153°; C9-C11-C12-N13 51°; hydrogen bond O10-H···O14 1.77 Å, 2.50
3: C1-N2-C3-N4 -51°; N2-C3-N4-C5 -49°; N2-C3-C6-C7 149°; N8-C9-O10-H30 153°; C9-C11-C12-N13 51°; hydrogen bond O10-H···O14 1.76 Å, 8.52
4: C1-N2-C3-N4 -51°; N2-C3-N4-C5 -48°; N2-C3-C6-C7 149°; N8-C9-O10-H30 0°; C9-C11-C12-N13 105°, 8.58
5: C1-N2-C3-N4 60°; N2-C3-N4-C5 40°; N2-C3-C6-C7 -29°; N8-C9-O10-H30 153°; C9-C11-C12-N13 51°; hydrogen bond O10-H···O14 1.77 Å, 13.46